Calculated heats of reaction (isolated molecules, 298.15 K, from a machine-learned potential, ±0.03 eV)

reaction	reaction enthalpy (eV)	Gibbs energy of reaction (eV)
COc1ccc(C(C)N)cc1 → COc1ccc(C(C)=N)cc1 + hydrogen, [H][H]	0.784	0.412
CC(=O)c1cc(C(C)(C)CCl)on1 + hydrogen chloride, Cl → CC(=O)c1cc(C(C)(C)C)on1 + chlorine, ClCl	1.201	1.170
COCC=CC=CC=O + hydrogen, [H][H] → COCC=CC=CCO	-0.591	-0.232
C#CC1CCC(C(F)(F)F)C(C(=O)O)C1 + ammonia, N → C#CC1CCC(C(F)(F)F)C(C(N)=O)C1 + water, O	-0.097	-0.093
O=[N+]([O-])c1nc(NCC(F)F)ns1 + water, O → FC(F)CNc1ncsn1 + nitric acid, O[N+](=O)[O-]	0.899	0.840
O=C(Oc1cncnc1)C1(Cl)CCNC1 + hydrogen chloride, Cl → O=C(Oc1cncnc1)C1CCNC1 + chlorine, ClCl	1.198	1.174
BrCCC=CC1CO1 → BrCC=C=CC1CO1 + hydrogen, [H][H]	1.752	1.354
CCC#CCCCCl + hydrogen chloride, Cl → CCC#CCCC + chlorine, ClCl	1.270	1.231
c1cn(CC2CO2)nn1 → [N-]=[N+]=NCC1CO1 + acetylene, C#C	2.876	2.340
CC(O)CC(=O)CCl → C=CCC(=O)CCl + water, O	0.661	0.155
CC(=O)OCOC(=O)Cc1ccccc1Cl + hydrogen chloride, Cl → CC(=O)OCOC(=O)Cc1ccccc1 + chlorine, ClCl	1.230	1.221